Reaction energies, computed (isolated molecules, 298.15 K, from a machine-learned potential, ±0.7 kcal/mol):

reaction: type; reaction enthalpy (kcal/mol); ΔG (kcal/mol); log10 K
CC(=O)NCC(=O)B(O)O + [H][H] -> CC(=O)NCC(O)B(O)O: hydrogenation of the C=O bond; -20.5; -12.0; 8.8
CC(=O)NCC(=O)B(O)O + CO -> COC(O)(CNC(C)=O)B(O)O: addition of methanol to the carbonyl group; -10.4; 2.3; -1.7
CC(=O)NCC(=O)B(O)O + O -> CC(=O)NCC(O)(O)B(O)O: hydration of the carbonyl group; -7.7; 3.5; -2.6
CC(=O)NCC(=O)B(O)O + C -> CC + O=CNCC(=O)B(O)O: exchange of groups with methane; 9.8; 9.5; -7.0
CC(=O)NCC(=O)B(O)O + C#N -> CC(=O)NCC(O)(C#N)B(O)O: addition of hydrogen cyanide to the carbonyl group; -17.2; -5.9; 4.3
CC(=O)NCC(=O)B(O)O + O -> CC(=O)O + NCC(=O)B(O)O: hydrolysis of the C(=O)-N bond; 6.0; 4.3; -3.1
CC(=O)NCC(=O)B(O)O + CN -> CN=C(CNC(C)=O)B(O)O + O: imine formation with methylamine; -5.9; -4.5; 3.3
CC(=O)NCC(=O)B(O)O + ClCl -> O=C(CCl)NCC(=O)B(O)O + Cl: chlorination of a saturated carbon; -26.0; -24.8; 18.2
Brc1nc(Cc2ccccc2)cs1 + ClCl -> ClC(c1ccccc1)c1csc(Br)n1 + Cl: chlorination of a saturated carbon; -27.0; -26.2; 19.2
Brc1nc(Cc2ccccc2)cs1 + O[N+](=O)[O-] -> O=[N+]([O-])c1ccc(Cc2csc(Br)n2)cc1 + O: nitration of the aromatic ring with nitric acid; -30.3; -28.5; 20.9
Brc1nc(Cc2ccccc2)cs1 + Cl -> Clc1nc(Cc2ccccc2)cs1 + Br: exchange of bromine for chlorine; 2.2; 2.1; -1.5
Brc1nc(Cc2ccccc2)cs1 + ClCl -> Clc1ccc(Cc2csc(Br)n2)cc1 + Cl: chlorination of the aromatic ring; -28.5; -27.8; 20.3
Brc1nc(Cc2ccccc2)cs1 + O[N+](=O)[O-] -> O=[N+]([O-])c1cccc(Cc2csc(Br)n2)c1 + O: nitration of the aromatic ring with nitric acid; -30.1; -28.2; 20.7
Brc1nc(Cc2ccccc2)cs1 + C -> Cc1ccccc1 + Cc1csc(Br)n1: exchange of groups with methane; 3.0; -0.4; 0.3
Brc1nc(Cc2ccccc2)cs1 + ClCl -> Clc1sc(Br)nc1Cc1ccccc1 + Cl: chlorination of the aromatic ring; -24.1; -23.5; 17.2
FC(F)(F)OC1CCC1c1cccs1 + ClCl -> FC(F)(F)OC1CCC1c1ccc(Cl)s1 + Cl: chlorination of the aromatic ring; -25.4; -24.8; 18.2
FC(F)(F)OC1CCC1c1cccs1 + [H][H] -> FC(F)(F)OCCCCc1cccs1: opening of the four-membered ring with hydrogen; -30.3; -22.6; 16.5
FC(F)(F)OC1CCC1c1cccs1 + O[N+](=O)[O-] -> O=[N+]([O-])c1ccsc1C1CCC1OC(F)(F)F + O: nitration of the aromatic ring with nitric acid; -29.0; -27.1; 19.8
FC(F)(F)OC1CCC1c1cccs1 + O[N+](=O)[O-] -> O=[N+]([O-])c1ccc(C2CCC2OC(F)(F)F)s1 + O: nitration of the aromatic ring with nitric acid; -26.7; -25.1; 18.4
FC(F)(F)OC1CCC1c1cccs1 + ClCl -> FC(F)(F)OC1CCC1(Cl)c1cccs1 + Cl: chlorination of a saturated carbon; -28.3; -27.3; 20.0
FC(F)(F)OC1CCC1c1cccs1 + [H][H] -> CC(OC(F)(F)F)C(C)c1cccs1: opening of the four-membered ring with hydrogen; -34.5; -27.0; 19.8
FC(F)(F)OC1CCC1c1cccs1 + ClCl -> FC(F)(F)OC1CCC1c1cc(Cl)cs1 + Cl: chlorination of the aromatic ring; -27.7; -27.0; 19.8
FC(F)(F)OC1CCC1c1cccs1 + ClCl -> FC(F)(F)OC1(Cl)CCC1c1cccs1 + Cl: chlorination of a saturated carbon; -28.1; -27.0; 19.8
CC(=O)OC(C)(C)CC(N)=O + ClCl -> CC(C)(CC(N)=O)OC(=O)CCl + Cl: chlorination of a saturated carbon; -23.6; -22.7; 16.6
CC(=O)OC(C)(C)CC(N)=O + O -> CC(=O)O + CC(C)(O)CC(N)=O: hydrolysis of the C(=O)-O bond; 0.2; -1.6; 1.2
CC(=O)OC(C)(C)CC(N)=O + O -> CC(=O)OC(C)(C)CC(=O)O + N: hydrolysis of the C(=O)-N bond; 2.9; 2.9; -2.2
CC(=O)OC(C)(C)CC(N)=O + C -> CC + CC(=O)OC(C)CC(N)=O: exchange of groups with methane; 5.0; 3.5; -2.6
CC(=O)OC(C)(C)CC(N)=O + C -> CCC(C)(C)OC(C)=O + NC=O: exchange of groups with methane; 10.3; 7.2; -5.3
CC(=O)OC(C)(C)CC(N)=O + ClCl -> CC(=O)OC(C)(CCl)CC(N)=O + Cl: chlorination of a saturated carbon; -26.9; -26.3; 19.3
O=C(O)CCOC(=O)OC[SiH3] + C -> CCC(=O)O + COC(=O)OC[SiH3]: exchange of groups with methane; 4.2; 1.3; -1.0
O=C(O)CCOC(=O)OC[SiH3] + CN -> CNC(=O)CCOC(=O)OC[SiH3] + O: condensation of the acid with methylamine; -6.7; -6.2; 4.5
O=C(O)CCOC(=O)OC[SiH3] + CO -> COC(=O)CCOC(=O)OC[SiH3] + O: esterification with methanol; -4.5; -3.3; 2.4
O=C(O)CCOC(=O)OC[SiH3] + ClCl -> O=C(O)CC(Cl)OC(=O)OC[SiH3] + Cl: chlorination of a saturated carbon; -28.8; -28.2; 20.6
O=C(O)CCOC(=O)OC[SiH3] -> CCOC(=O)OC[SiH3] + O=C=O: loss of carbon dioxide; -7.8; -18.9; 13.9
O=C(O)CCOC(=O)OC[SiH3] + O -> O=C(O)CCO + O=C(O)OC[SiH3]: hydrolysis of the C(=O)-O bond; 1.7; 0.2; -0.2
O=C(O)CCOC(=O)OC[SiH3] + C -> CC(=O)O + CCOC(=O)OC[SiH3]: exchange of groups with methane; 1.3; -1.9; 1.4
O=C(O)CCOC(=O)OC[SiH3] + ClCl -> O=C(O)CCOC(=O)OC([SiH3])Cl + Cl: chlorination of a saturated carbon; -28.8; -27.9; 20.4
COc1ncc(N)cn1 + O[N+](=O)[O-] -> COc1ncc(N)c([N+](=O)[O-])n1 + O: nitration of the aromatic ring with nitric acid; -30.0; -28.2; 20.7
COc1ncc(N)cn1 + ClCl -> COc1ncc(N)c(Cl)n1 + Cl: chlorination of the aromatic ring; -32.4; -31.6; 23.2
COc1ncc(N)cn1 + ClCl -> Nc1cnc(OCCl)nc1 + Cl: chlorination of a saturated carbon; -29.7; -29.1; 21.3
C#CCC=NCC(=C)C + O -> C#CCC=NCC(C)(C)O: addition of water to the C=C bond; -15.7; -3.7; 2.7
C#CCC=NCC(=C)C + BrBr -> C#CCC=NCC(C)(Br)CBr: addition of bromine to the C=C bond; -30.9; -18.6; 13.6
C#CCC=NCC(=C)C + Br -> C#CCC=NCC(C)CBr: addition of hydrogen bromide to the C=C bond; -17.3; -5.5; 4.0
C#CCC=NCC(=C)C + ClCl -> C#CCC=NCC(=C)CCl + Cl: chlorination of a saturated carbon; -27.7; -26.9; 19.7
C#CCC=NCC(=C)C + [H][H] -> C#CCCNCC(=C)C: hydrogenation of the C=N bond; -22.0; -12.7; 9.3
C#CCC=NCC(=C)C + [H][H] -> C=CCC=NCC(=C)C: hydrogenation of the C#C bond to C=C; -40.8; -32.0; 23.5
C#CCC=NCC(=C)C + ClCl -> C#CC(Cl)C=NCC(=C)C + Cl: chlorination of a saturated carbon; -25.4; -24.7; 18.1
C#CCC=NCC(=C)C + O -> C#CCC=NCC(C)CO: addition of water to the C=C bond; -9.3; 2.7; -2.0
NNC1COCC2CCNC21 + ClCl -> NNC1COCC2CCNC21Cl + Cl: chlorination of a saturated carbon; -37.8; -37.2; 27.2
NNC1COCC2CCNC21 + ClCl -> NNC1C(Cl)OCC2CCNC21 + Cl: chlorination of a saturated carbon; -33.5; -32.6; 23.9
N#CCOC(=O)CCN + O -> NCCC(=O)OCC(N)=O: addition of water to the C≡N bond; -24.4; -12.1; 8.9
N#CCOC(=O)CCN + C -> CCC(=O)OCC#N + CN: exchange of groups with methane; 5.6; 3.0; -2.2
N#CCOC(=O)CCN + O -> N#CCO + NCCC(=O)O: hydrolysis of the C(=O)-O bond; 2.4; 0.9; -0.6
N#CCOC(=O)CCN + ClCl -> N#CCOC(=O)C(Cl)CN + Cl: chlorination of a saturated carbon; -25.6; -25.0; 18.3
N#CCOC(=O)CCN + ClCl -> N#CCOC(=O)CC(N)Cl + Cl: chlorination of a saturated carbon; -34.3; -33.2; 24.3
N#CCOC(=O)CCN + C -> CC(=O)OCC#N + CCN: exchange of groups with methane; 4.0; 1.0; -0.8
C#CCNC(=O)NCO + ClCl -> C#CC(Cl)NC(=O)NCO + Cl: chlorination of a saturated carbon; -27.9; -27.4; 20.1
C#CCNC(=O)NCO + C -> C#CC + CNC(=O)NCO: exchange of groups with methane; 0.9; -0.6; 0.5
C#CCNC(=O)NCO + O -> C#CCNC(=O)O + NCO: hydrolysis of the C(=O)-N bond; 4.8; 2.7; -2.0
C#CCNC(=O)NCO + O -> C#CCN + O=C(O)NCO: hydrolysis of the C(=O)-N bond; 3.0; 1.6; -1.2
C#CCNC(=O)NCO + C -> C#C + CCNC(=O)NCO: exchange of groups with methane; 3.8; 3.8; -2.8
C#CCNC(=O)NCO + ClCl -> C#CCNC(=O)NC(O)Cl + Cl: chlorination of a saturated carbon; -31.0; -30.0; 22.0
C#CCNC(=O)NCO + [H][H] -> C=CCNC(=O)NCO: hydrogenation of the C#C bond to C=C; -42.4; -33.1; 24.2
C#CCNC(=O)NCO -> C#CCNC(=O)NC=O + [H][H]: loss of hydrogen from the alcohol; 6.2; -2.2; 1.6
N#Cc1cccc(C(=O)OCC(=O)O)c1 + CO -> COC(=O)COC(=O)c1cccc(C#N)c1 + O: esterification with methanol; -5.3; -3.9; 2.9
N#Cc1cccc(C(=O)OCC(=O)O)c1 + ClCl -> N#Cc1cc(C(=O)OCC(=O)O)ccc1Cl + Cl: chlorination of the aromatic ring; -27.2; -26.5; 19.4
N#Cc1cccc(C(=O)OCC(=O)O)c1 + O -> N#Cc1cccc(C(=O)O)c1 + O=C(O)CO: hydrolysis of the C(=O)-O bond; 1.3; -0.7; 0.5
N#Cc1cccc(C(=O)OCC(=O)O)c1 + C -> Cc1cccc(C#N)c1 + O=COCC(=O)O: exchange of groups with methane; 9.0; 5.6; -4.1
N#Cc1cccc(C(=O)OCC(=O)O)c1 + ClCl -> N#Cc1cccc(C(=O)OCC(=O)O)c1Cl + Cl: chlorination of the aromatic ring; -22.1; -21.4; 15.7
N#Cc1cccc(C(=O)OCC(=O)O)c1 + CN -> CNC(=O)COC(=O)c1cccc(C#N)c1 + O: condensation of the acid with methylamine; -7.6; -6.6; 4.8
N#Cc1cccc(C(=O)OCC(=O)O)c1 + O[N+](=O)[O-] -> N#Cc1cc(C(=O)OCC(=O)O)cc([N+](=O)[O-])c1 + O: nitration of the aromatic ring with nitric acid; -26.7; -25.1; 18.4
N#Cc1cccc(C(=O)OCC(=O)O)c1 + ClCl -> N#Cc1cccc(C(=O)OC(Cl)C(=O)O)c1 + Cl: chlorination of a saturated carbon; -24.0; -23.3; 17.1
C=Cc1cc(CN)c(C(N)=O)o1 + Cl -> CC(Cl)c1cc(CN)c(C(N)=O)o1: addition of hydrogen chloride to the C=C bond; -12.1; -1.2; 0.9
C=Cc1cc(CN)c(C(N)=O)o1 + Br -> NCc1cc(CCBr)oc1C(N)=O: addition of hydrogen bromide to the C=C bond; -13.4; -2.9; 2.2
C=Cc1cc(CN)c(C(N)=O)o1 + Br -> CC(Br)c1cc(CN)c(C(N)=O)o1: addition of hydrogen bromide to the C=C bond; -14.5; -3.5; 2.6
C=Cc1cc(CN)c(C(N)=O)o1 + BrBr -> NCc1cc(C(Br)CBr)oc1C(N)=O: addition of bromine to the C=C bond; -23.5; -10.8; 7.9
C=Cc1cc(CN)c(C(N)=O)o1 + O -> CC(O)c1cc(CN)c(C(N)=O)o1: addition of water to the C=C bond; -6.9; 5.1; -3.8
C=Cc1cc(CN)c(C(N)=O)o1 + ClCl -> C=Cc1cc(C(N)Cl)c(C(N)=O)o1 + Cl: chlorination of a saturated carbon; -32.5; -31.6; 23.2
C=Cc1cc(CN)c(C(N)=O)o1 + [H][H] -> CCc1cc(CN)c(C(N)=O)o1: hydrogenation of the C=C bond; -27.6; -19.4; 14.2
C=Cc1cc(CN)c(C(N)=O)o1 + C -> C=Cc1cc(C)c(C(N)=O)o1 + CN: exchange of groups with methane; 4.8; 1.8; -1.3